Acidities, computed (gas phase, 298.15 K, ±2 kJ/mol):

OCC1CCCC(F)C1:

ion formed: atom; deprotonation enthalpy (kJ/mol)
[O-]CC1CCCC(F)C1: O; 1544.0

OCC1CCCC(O)C1:

[O-]CC1CCCC(O)C1: O; 1502.9
[O-]C1CCCC(CO)C1: O; 1549.0

OCC1CCCC(S)C1:

OCC1CCCC([S-])C1: S; 1441.7
[O-]CC1CCCC(S)C1: O; 1551.9

OCC1CCCC(c2ccccc2)C1:

[O-]CC1CCCC(c2ccccc2)C1: O; 1556.9

OOC1CCCCC1:

[O-]OC1CCCCC1: O; 1544.4

SC1CCCC(Br)C1:

[S-]C1CCCC(Br)C1: S; 1444.5

SC1CCCC(Cl)C1:

[S-]C1CCCC(Cl)C1: S; 1447.1

[N-]=[N+]=CC1CCCC(C=O)C1:

[N-]=[N+]=CC1CCC[C-](C=O)C1: C; 1495.4